A distorted molecule, calculated positions (Å) and forces (kcal/mol/Å, ±0.2). Atoms in the order of the SMILES, hydrogens last

CS/C=C\c1ccncc1

Energy above the relaxed shape: 88.3 kcal/mol

atom x y z Fx Fy Fz
C1 3.602 -0.584 1.298 34.8 -38.2 -27.4
S2 2.055 0.265 0.846 40.1 -3.8 11.9
C3 1.168 -1.163 0.624 -76.1 22.1 2.7
C4 -0.172 -1.156 0.312 -11.3 -31.2 -68.2
C5 -1.039 -0.139 -0.405 28.5 14.0 63.8
C6 -2.295 -0.389 -0.995 68.2 -83.9 -29.5
C7 -3.093 0.563 -1.570 336.4 165.3 248.0
N8 -2.760 1.863 -1.277 -7.7 -0.5 -12.1
C9 -1.614 2.124 -0.575 -37.9 13.1 -33.3
C10 -0.697 1.194 -0.173 24.1 6.6 60.8
H11 3.992 -1.223 0.282 -25.9 32.8 72.2
H12 3.595 -1.203 2.304 -7.4 24.3 -53.1
H13 4.348 0.204 1.422 -0.8 -2.0 1.0
H14 1.547 -2.063 1.035 13.0 -15.7 2.0
H15 -0.576 -2.158 0.109 2.1 3.6 16.4
H16 -2.282 -1.474 -1.348 -26.2 28.2 16.1
H17 -3.721 0.208 -2.015 -306.7 -118.5 -213.3
H18 -1.412 3.173 -0.393 -7.0 0.8 0.5
H19 0.104 1.513 0.667 -40.2 -17.0 -58.5